Bond dissociation enthalpies (computed, gas phase, 298.15 K, some bonds left out, from a machine-learned potential, ±0.019 eV)

O=CC(Br)CO:

bond	radicals formed	bond dissociation enthalpy (eV)
C-C	formyl radical, [CH]=O + OC[CH]Br	3.588
C-Br	O=C[CH]CO + bromine atom, [Br]	2.678
C-C	O=C[CH]Br + [CH2]O	3.475
C-O	[CH2]C(Br)C=O + hydroxyl radical, [OH]	4.060
C-H	O=[C]C(Br)CO + hydrogen atom, [H]	4.014
C-H	O=C[C](Br)CO + hydrogen atom, [H]	3.894
O-H	[O]CC(Br)C=O + hydrogen atom, [H]	4.695

OCC(Br)C(F)F:

bond	radicals formed	bond dissociation enthalpy (eV)
C-O	hydroxyl radical, [OH] + [CH2]C(Br)C(F)F	4.064
C-C	[CH2]O + FC(F)[CH]Br	3.831
C-Br	OC[CH]C(F)F + bromine atom, [Br]	3.098
C-C	OC[CH]Br + F[CH]F	4.038
C-F	OCC(Br)[CH]F + fluorine atom, [F]	5.067
O-H	[O]CC(Br)C(F)F + hydrogen atom, [H]	4.656
C-H	O[CH]C(Br)C(F)F + hydrogen atom, [H]	4.049
C-H	OC[C](Br)C(F)F + hydrogen atom, [H]	4.338
C-H	OCC(Br)[C](F)F + hydrogen atom, [H]	4.391